Computed conformers of C=C[C@H](O/C=C\C(C)C)B(O)O (isolated molecules, atoms numbered as in the SMILES, hydrogens last, machine-learned potential, ±0.4 kJ/mol)

conformer	shape	energy above the lowest (kJ/mol)
1	C1-C2-C3-O4 7°; C2-C3-O4-C5 76°; C3-O4-C5-C6 -167°; C5-C6-C7-C8 -117°; C2-C3-B10-O11 -57°	0.00
2	C1-C2-C3-O4 -129°; C2-C3-O4-C5 68°; C3-O4-C5-C6 172°; C5-C6-C7-C8 -63°; C2-C3-B10-O11 -62°	11.77
3	C1-C2-C3-O4 -142°; C2-C3-O4-C5 161°; C3-O4-C5-C6 -172°; C5-C6-C7-C8 -111°; C2-C3-B10-O11 -33°	23.21
4	C1-C2-C3-O4 -3°; C2-C3-O4-C5 -72°; C3-O4-C5-C6 172°; C5-C6-C7-C8 -134°; C2-C3-B10-O11 141°	35.96
5	C1-C2-C3-O4 -133°; C2-C3-O4-C5 174°; C3-O4-C5-C6 163°; C5-C6-C7-C8 62°; C2-C3-B10-O11 -97°	42.34